Geometry (computed, isolated molecules, Å, at the energy minimum):

15
C3H8N2OS
H 0.2357 2.3922 -1.7562
C -1.0113 -0.7787 1.2025
C 1.1834 -0.3249 0.5448
H -0.8185 -1.4859 -0.7030
S 1.1486 0.3160 -1.1654
H -1.7933 -0.6936 1.9507
H 1.0557 2.4690 -0.1702
N -1.2747 -1.6475 0.1928
H 2.0686 0.1418 0.9794
H -2.1989 -2.0356 0.1581
H 1.3882 -1.3916 0.3936
C 0.3833 1.8919 -0.8031
H -0.5629 1.7209 -0.2970
N 0.0532 -0.0881 1.4026
O 0.1430 -0.4859 -1.9296
SMILES: C[S@](=O)C/N=C\N